Proton affinities (computed, isolated molecules, 298.15 K, from a machine-learned potential, ±0.4 kcal/mol)

**NCO[SiH3]**

ion formed      atom  proton affinity (kcal/mol)
[NH3+]CO[SiH3]  N     211.1

**O=C(O)CCO[SiH3]**

ion formed           atom  proton affinity (kcal/mol)
OC(=[OH+])CCO[SiH3]  O     203.8
O=C(O)CC[OH+][SiH3]  O     203.7

**O=C(O)CO[SiH3]**

ion formed           atom  proton affinity (kcal/mol)
OC(=[OH+])CO[SiH3]   O     195.5
O=C(O)C[OH+][SiH3]   O     191.7
O=C([OH2+])CO[SiH3]  O     174.8

**O=C(O)[SiH2]OCS**

ion formed            atom  proton affinity (kcal/mol)
OC(=[OH+])[SiH2]OCS   O     201.1
O=C(O)[SiH2][OH+]CS   O     189.9
O=C(O)[SiH2]OC[SH2+]  S     187.1

**O=CCO[SiH2]CO**

ion formed          atom  proton affinity (kcal/mol)
O=CCO[SiH2]C[OH2+]  O     207.1
OC[SiH2]OCC=[OH+]   O     196.7
O=CC[OH+][SiH2]CO   O     196.1

**OCO[SiH3]**

ion formed     atom  proton affinity (kcal/mol)
OC[OH+][SiH3]  O     186.4